Bonds broken and formed (calculated, gas phase, 298.15 K, bond dissociation enthalpies in kcal/mol, ±0.5 kcal/mol)

CC(=O)OC=CC(=O)O + chlorine (ClCl) -> O=C(O)C=CCl + CC(=O)OCl: ΔH 17.2 kcal/mol
  broken: C-O in CC(=O)OC=CC(=O)O 101.9, Cl-Cl in chlorine (ClCl) 57.8
  formed: C-Cl in O=C(O)C=CCl 95.5, O-Cl in CC(=O)OCl 47.0

N#CC1CCC1N + chlorine (ClCl) -> N#CC1(Cl)CCC1N + hydrogen chloride (Cl): ΔH -27.5 kcal/mol
  broken: C-H in N#CC1CCC1N 93.4, Cl-Cl in chlorine (ClCl) 57.8
  formed: C-Cl in N#CC1(Cl)CCC1N 75.7, H-Cl in hydrogen chloride (Cl) 103.0